Proton affinities, computed (gas phase, 298.15 K, machine-learned potential, ±0.5 kcal/mol)

CSCC=CC(=O)CO:

ion formed	atom	proton affinity (kcal/mol)
CSCC=CC(=[OH+])CO	O	206.5
C[SH+]CC=CC(=O)CO	S	204.0

C#CC1CCSCC1:

ion formed	atom	proton affinity (kcal/mol)
C#CC1CC[SH+]CC1	S	204.8

C=COc1ccccc1:

ion formed	atom	proton affinity (kcal/mol)
C=C[OH+]c1ccccc1	O	182.8

O=C(Cl)CC(F)(F)F:

ion formed	atom	proton affinity (kcal/mol)
[OH+]=C(Cl)CC(F)(F)F	O	169.5

C=CCOC=CC1CO1:

ion formed	atom	proton affinity (kcal/mol)
C=CCOC=CC1C[OH+]1	O	206.2
C=CC[OH+]C=CC1CO1	O	205.8

O=CC1CCC(Cl)C1:

ion formed	atom	proton affinity (kcal/mol)
[OH+]=CC1CCC(Cl)C1	O	194.7

CC(C)C(C)CCN:

ion formed	atom	proton affinity (kcal/mol)
CC(C)C(C)CC[NH3+]	N	222.2